## Effects of one substituent (computed, gas phase, 298.15 K, ±0.02 eV)

### Bond dissociation enthalpy

{"substituent": "methylthio", "molecule": "CSCC(=O)N(C)CC(F)(F)F", "product": "[CH2]SC + CN([C]=O)CC(F)(F)F", "bond_dissociation_enthalpy_ev": 3.438}
{"substituent": "phenyl", "molecule": "CN(CC(F)(F)F)C(=O)Cc1ccccc1", "product": "CN([C]=O)CC(F)(F)F + [CH2]c1ccccc1", "bond_dissociation_enthalpy_ev": 3.248}
{"substituent": "aminomethyl", "molecule": "CN(CC(F)(F)F)C(=O)CCN", "product": "CN([C]=O)CC(F)(F)F + [CH2]CN", "bond_dissociation_enthalpy_ev": 3.855}
{"substituent": "mercapto", "molecule": "CN(CC(F)(F)F)C(=O)CS", "product": "CN([C]=O)CC(F)(F)F + [CH2]S", "bond_dissociation_enthalpy_ev": 3.450}
{"substituent": "dimethylphosphino", "molecule": "CN(CC(F)(F)F)C(=O)CP(C)C", "product": "CN([C]=O)CC(F)(F)F + [CH2]P(C)C", "bond_dissociation_enthalpy_ev": 3.606}
{"substituent": "ethyl", "molecule": "CCCC(=O)N(C)CC(F)(F)F", "product": "[CH2]CC + CN([C]=O)CC(F)(F)F", "bond_dissociation_enthalpy_ev": 3.768}
{"substituent": "methylsulfonyl", "molecule": "CN(CC(F)(F)F)C(=O)CS(C)(=O)=O", "product": "CN([C]=O)CC(F)(F)F + [CH2]S(C)(=O)=O", "bond_dissociation_enthalpy_ev": 3.883}
{"substituent": "methoxy", "molecule": "COCC(=O)N(C)CC(F)(F)F", "product": "[CH2]OC + CN([C]=O)CC(F)(F)F", "bond_dissociation_enthalpy_ev": 3.547}
{"substituent": "cyclopropyl", "molecule": "CN(CC(F)(F)F)C(=O)CC1CC1", "product": "CN([C]=O)CC(F)(F)F + [CH2]C1CC1", "bond_dissociation_enthalpy_ev": 3.616}
{"substituent": "hydroxymethyl", "molecule": "CN(CC(F)(F)F)C(=O)CCO", "product": "CN([C]=O)CC(F)(F)F + [CH2]CO", "bond_dissociation_enthalpy_ev": 3.904}
{"substituent": "trifluoromethyl", "molecule": "CN(CC(F)(F)F)C(=O)CC(F)(F)F", "product": "CN([C]=O)CC(F)(F)F + [CH2]C(F)(F)F", "bond_dissociation_enthalpy_ev": 3.705}
{"substituent": "acetyl", "molecule": "CC(=O)CC(=O)N(C)CC(F)(F)F", "product": "[CH2]C(C)=O + CN([C]=O)CC(F)(F)F", "bond_dissociation_enthalpy_ev": 3.513}
{"substituent": "cyano", "molecule": "CN(CC(F)(F)F)C(=O)CC#N", "product": "CN([C]=O)CC(F)(F)F + [CH2]C#N", "bond_dissociation_enthalpy_ev": 3.334}
{"substituent": "carboxy", "molecule": "CN(CC(F)(F)F)C(=O)CC(=O)O", "product": "CN([C]=O)CC(F)(F)F + [CH2]C(=O)O", "bond_dissociation_enthalpy_ev": 3.562}
{"substituent": "carbamoyl", "molecule": "CN(CC(F)(F)F)C(=O)CC(N)=O", "product": "CN([C]=O)CC(F)(F)F + [CH2]C(N)=O", "bond_dissociation_enthalpy_ev": 3.679}
{"substituent": "nitro", "molecule": "CN(CC(F)(F)F)C(=O)C[N+](=O)[O-]", "product": "CN([C]=O)CC(F)(F)F + [CH2][N+](=O)[O-]", "bond_dissociation_enthalpy_ev": 3.566}
{"substituent": "hydroxy", "molecule": "CN(CC(F)(F)F)C(=O)CO", "product": "CN([C]=O)CC(F)(F)F + [CH2]O", "bond_dissociation_enthalpy_ev": 3.704}
{"substituent": "formyl", "molecule": "CN(CC(F)(F)F)C(=O)CC=O", "product": "CN([C]=O)CC(F)(F)F + [CH2]C=O", "bond_dissociation_enthalpy_ev": 3.395}
{"substituent": "4-pyridyl", "molecule": "CN(CC(F)(F)F)C(=O)Cc1ccncc1", "product": "CN([C]=O)CC(F)(F)F + [CH2]c1ccncc1", "bond_dissociation_enthalpy_ev": 3.261}
{"substituent": "amino", "molecule": "CN(CC(F)(F)F)C(=O)CN", "product": "CN([C]=O)CC(F)(F)F + [CH2]N", "bond_dissociation_enthalpy_ev": 3.465}
{"substituent": "isopropyl", "molecule": "CC(C)CC(=O)N(C)CC(F)(F)F", "product": "[CH2]C(C)C + CN([C]=O)CC(F)(F)F", "bond_dissociation_enthalpy_ev": 3.782}
{"substituent": "bromo", "molecule": "CN(CC(F)(F)F)C(=O)CBr", "product": "CN([C]=O)CC(F)(F)F + [CH2]Br", "bond_dissociation_enthalpy_ev": 3.632}
{"substituent": "benzyl", "molecule": "CN(CC(F)(F)F)C(=O)CCc1ccccc1", "product": "CN([C]=O)CC(F)(F)F + [CH2]Cc1ccccc1", "bond_dissociation_enthalpy_ev": 3.835}
{"substituent": "acetoxy", "molecule": "CC(=O)OCC(=O)N(C)CC(F)(F)F", "product": "[CH2]OC(C)=O + CN([C]=O)CC(F)(F)F", "bond_dissociation_enthalpy_ev": 3.642}
{"substituent": "chloro", "molecule": "CN(CC(F)(F)F)C(=O)CCl", "product": "CN([C]=O)CC(F)(F)F + [CH2]Cl", "bond_dissociation_enthalpy_ev": 3.555}
{"substituent": "acetamido", "molecule": "CC(=O)NCC(=O)N(C)CC(F)(F)F", "product": "[CH2]NC(C)=O + CN([C]=O)CC(F)(F)F", "bond_dissociation_enthalpy_ev": 3.555}
{"substituent": "tert-butyl", "molecule": "CN(CC(F)(F)F)C(=O)CC(C)(C)C", "product": "CN([C]=O)CC(F)(F)F + [CH2]C(C)(C)C", "bond_dissociation_enthalpy_ev": 3.744}
{"substituent": "ethynyl", "molecule": "C#CCC(=O)N(C)CC(F)(F)F", "product": "C#C[CH2] + CN([C]=O)CC(F)(F)F", "bond_dissociation_enthalpy_ev": 3.212}
{"substituent": "methoxycarbonyl", "molecule": "COC(=O)CC(=O)N(C)CC(F)(F)F", "product": "[CH2]C(=O)OC + CN([C]=O)CC(F)(F)F", "bond_dissociation_enthalpy_ev": 3.527}
{"substituent": "fluoro", "molecule": "CN(CC(F)(F)F)C(=O)CF", "product": "CN([C]=O)CC(F)(F)F + [CH2]F", "bond_dissociation_enthalpy_ev": 3.664}
{"substituent": "isopropenyl", "molecule": "C=C(C)CC(=O)N(C)CC(F)(F)F", "product": "[CH2]C(=C)C + CN([C]=O)CC(F)(F)F", "bond_dissociation_enthalpy_ev": 3.191}
{"substituent": "methyl", "molecule": "CCC(=O)N(C)CC(F)(F)F", "product": "[CH2]C + CN([C]=O)CC(F)(F)F", "bond_dissociation_enthalpy_ev": 3.752}
{"substituent": "vinyl", "molecule": "C=CCC(=O)N(C)CC(F)(F)F", "product": "[CH2]C=C + CN([C]=O)CC(F)(F)F", "bond_dissociation_enthalpy_ev": 3.102}
{"substituent": "H", "molecule": "CC(=O)N(C)CC(F)(F)F", "product": "[CH3] + CN([C]=O)CC(F)(F)F", "bond_dissociation_enthalpy_ev": 3.788}
{"substituent": "dimethylamino", "molecule": "CN(C)CC(=O)N(C)CC(F)(F)F", "product": "[CH2]N(C)C + CN([C]=O)CC(F)(F)F", "bond_dissociation_enthalpy_ev": 3.416}

{"substituent": "ethynyl", "molecule": "C#CC(N)C(=O)NCOC", "product": "C#C[CH]C(=O)NCOC + [NH2]", "bond_dissociation_enthalpy_ev": 3.064}
{"substituent": "formyl", "molecule": "COCNC(=O)C(N)C=O", "product": "COCNC(=O)[CH]C=O + [NH2]", "bond_dissociation_enthalpy_ev": 3.550}
{"substituent": "phenyl", "molecule": "COCNC(=O)C(N)c1ccccc1", "product": "COCNC(=O)[CH]c1ccccc1 + [NH2]", "bond_dissociation_enthalpy_ev": 3.195}
{"substituent": "carboxy", "molecule": "COCNC(=O)C(N)C(=O)O", "product": "COCNC(=O)[CH]C(=O)O + [NH2]", "bond_dissociation_enthalpy_ev": 3.616}
{"substituent": "cyclopropyl", "molecule": "COCNC(=O)C(N)C1CC1", "product": "COCNC(=O)[CH]C1CC1 + [NH2]", "bond_dissociation_enthalpy_ev": 3.468}
{"substituent": "methylthio", "molecule": "COCNC(=O)C(N)SC", "product": "COCNC(=O)[CH]SC + [NH2]", "bond_dissociation_enthalpy_ev": 3.310}
{"substituent": "methylsulfonyl", "molecule": "COCNC(=O)C(N)S(C)(=O)=O", "product": "COCNC(=O)[CH]S(C)(=O)=O + [NH2]", "bond_dissociation_enthalpy_ev": 3.901}
{"substituent": "mercapto", "molecule": "COCNC(=O)C(N)S", "product": "COCNC(=O)[CH]S + [NH2]", "bond_dissociation_enthalpy_ev": 3.198}
{"substituent": "methyl", "molecule": "COCNC(=O)C(C)N", "product": "C[CH]C(=O)NCOC + [NH2]", "bond_dissociation_enthalpy_ev": 3.567}
{"substituent": "fluoro", "molecule": "COCNC(=O)C(N)F", "product": "COCNC(=O)[CH]F + [NH2]", "bond_dissociation_enthalpy_ev": 3.802}
{"substituent": "hydroxymethyl", "molecule": "COCNC(=O)C(N)CO", "product": "COCNC(=O)[CH]CO + [NH2]", "bond_dissociation_enthalpy_ev": 3.675}
{"substituent": "hydroxy", "molecule": "COCNC(=O)C(N)O", "product": "COCNC(=O)[CH]O + [NH2]", "bond_dissociation_enthalpy_ev": 3.458}
{"substituent": "acetamido", "molecule": "COCNC(=O)C(N)NC(C)=O", "product": "COCNC(=O)[CH]NC(C)=O + [NH2]", "bond_dissociation_enthalpy_ev": 3.351}
{"substituent": "methoxycarbonyl", "molecule": "COCNC(=O)C(N)C(=O)OC", "product": "COCNC(=O)[CH]C(=O)OC + [NH2]", "bond_dissociation_enthalpy_ev": 3.437}
{"substituent": "carbamoyl", "molecule": "COCNC(=O)C(N)C(N)=O", "product": "COCNC(=O)[CH]C(N)=O + [NH2]", "bond_dissociation_enthalpy_ev": 3.663}
{"substituent": "amino", "molecule": "COCNC(=O)C(N)N", "product": "COCNC(=O)[CH]N + [NH2]", "bond_dissociation_enthalpy_ev": 3.494}
{"substituent": "acetoxy", "molecule": "COCNC(=O)C(N)OC(C)=O", "product": "COCNC(=O)[CH]OC(C)=O + [NH2]", "bond_dissociation_enthalpy_ev": 3.751}
{"substituent": "isopropyl", "molecule": "COCNC(=O)C(N)C(C)C", "product": "COCNC(=O)[CH]C(C)C + [NH2]", "bond_dissociation_enthalpy_ev": 3.587}
{"substituent": "aminomethyl", "molecule": "COCNC(=O)C(N)CN", "product": "COCNC(=O)[CH]CN + [NH2]", "bond_dissociation_enthalpy_ev": 3.703}
{"substituent": "acetyl", "molecule": "COCNC(=O)C(N)C(C)=O", "product": "COCNC(=O)[CH]C(C)=O + [NH2]", "bond_dissociation_enthalpy_ev": 3.473}
{"substituent": "H", "molecule": "COCNC(=O)CN", "product": "[CH2]C(=O)NCOC + [NH2]", "bond_dissociation_enthalpy_ev": 3.649}
{"substituent": "4-methoxyphenyl", "molecule": "COCNC(=O)C(N)c1ccc(OC)cc1", "product": "COCNC(=O)[CH]c1ccc(OC)cc1 + [NH2]", "bond_dissociation_enthalpy_ev": 3.191}
{"substituent": "trifluoromethyl", "molecule": "COCNC(=O)C(N)C(F)(F)F", "product": "COCNC(=O)[CH]C(F)(F)F + [NH2]", "bond_dissociation_enthalpy_ev": 3.746}
{"substituent": "tert-butyl", "molecule": "COCNC(=O)C(N)C(C)(C)C", "product": "COCNC(=O)[CH]C(C)(C)C + [NH2]", "bond_dissociation_enthalpy_ev": 3.559}
{"substituent": "ethyl", "molecule": "CCC(N)C(=O)NCOC", "product": "CC[CH]C(=O)NCOC + [NH2]", "bond_dissociation_enthalpy_ev": 3.584}
{"substituent": "nitro", "molecule": "COCNC(=O)C(N)[N+](=O)[O-]", "product": "COCNC(=O)[CH][N+](=O)[O-] + [NH2]", "bond_dissociation_enthalpy_ev": 3.769}
{"substituent": "dimethylamino", "molecule": "COCNC(=O)C(N)N(C)C", "product": "COCNC(=O)[CH]N(C)C + [NH2]", "bond_dissociation_enthalpy_ev": 3.429}
{"substituent": "chloro", "molecule": "COCNC(=O)C(N)Cl", "product": "COCNC(=O)[CH]Cl + [NH2]", "bond_dissociation_enthalpy_ev": 3.604}
{"substituent": "vinyl", "molecule": "C=CC(N)C(=O)NCOC", "product": "C=C[CH]C(=O)NCOC + [NH2]", "bond_dissociation_enthalpy_ev": 3.184}
{"substituent": "bromo", "molecule": "COCNC(=O)C(N)Br", "product": "COCNC(=O)[CH]Br + [NH2]", "bond_dissociation_enthalpy_ev": 3.716}
{"substituent": "benzyl", "molecule": "COCNC(=O)C(N)Cc1ccccc1", "product": "COCNC(=O)[CH]Cc1ccccc1 + [NH2]", "bond_dissociation_enthalpy_ev": 3.697}
{"substituent": "methoxy", "molecule": "COCNC(=O)C(N)OC", "product": "CO[CH]C(=O)NCOC + [NH2]", "bond_dissociation_enthalpy_ev": 3.491}
{"substituent": "cyano", "molecule": "COCNC(=O)C(N)C#N", "product": "COCNC(=O)[CH]C#N + [NH2]", "bond_dissociation_enthalpy_ev": 3.267}

### Oxime formation with NO

{"substituent": "phenyl", "molecule": "CCCC(=O)c1ccccc1", "product": "CCCC(=NO)c1ccccc1 + O", "reaction_enthalpy_ev": -0.424}
{"substituent": "carbamoyl", "molecule": "CCCC(=O)C(N)=O", "product": "CCCC(=NO)C(N)=O + O", "reaction_enthalpy_ev": -0.544}
{"substituent": "carboxymethyl", "molecule": "CCCC(=O)CC(=O)O", "product": "CCCC(CC(=O)O)=NO + O", "reaction_enthalpy_ev": -0.476}
{"substituent": "H", "molecule": "CCCC=O", "product": "CCCC=NO + O", "reaction_enthalpy_ev": -0.545}
{"substituent": "benzyl", "molecule": "CCCC(=O)Cc1ccccc1", "product": "CCCC(Cc1ccccc1)=NO + O", "reaction_enthalpy_ev": -0.438}
{"substituent": "carboxy", "molecule": "CCCC(=O)C(=O)O", "product": "CCCC(=NO)C(=O)O + O", "reaction_enthalpy_ev": -0.577}
{"substituent": "aminomethyl", "molecule": "CCCC(=O)CN", "product": "CCCC(CN)=NO + O", "reaction_enthalpy_ev": -0.415}
{"substituent": "isopropyl", "molecule": "CCCC(=O)C(C)C", "product": "CCCC(=NO)C(C)C + O", "reaction_enthalpy_ev": -0.435}
{"substituent": "vinyl", "molecule": "C=CC(=O)CCC", "product": "C=CC(CCC)=NO + O", "reaction_enthalpy_ev": -0.535}
{"substituent": "dihydroxyboryl", "molecule": "CCCC(=O)B(O)O", "product": "CCCC(=NO)B(O)O + O", "reaction_enthalpy_ev": -0.773}